Computed conformers (isolated molecules, atoms numbered as in the SMILES, hydrogens last, ±0.004 eV)

**CC(=O)Nc1c(C)cc(S(C)(=O)=O)cc1C**

conformer: shape | energy above the lowest (eV)
- 1: C1-C2-N4-C5 173°; C2-N4-C5-C6 63°; C8-C9-S10-C11 -87° | 0.000
- 2: C1-C2-N4-C5 -173°; C2-N4-C5-C6 -64°; C8-C9-S10-C11 -87° | 0.025
- 3: C1-C2-N4-C5 7°; C2-N4-C5-C6 -72°; C8-C9-S10-C11 -90° | 0.096
- 4: C1-C2-N4-C5 7°; C2-N4-C5-C6 111°; C8-C9-S10-C11 -88° | 0.098
- 5: C1-C2-N4-C5 -8°; C2-N4-C5-C6 -100°; C8-C9-S10-C11 88° | 0.100

**CC(=O)Nc1c(C)cncc1CC(=O)c1cccnc1**

- 1: C1-C2-N4-C5 -179°; C2-N4-C5-C6 -58°; C10-C11-C12-C13 -106°; C11-C12-C13-O14 -85°; C12-C13-C15-C16 -178°; hydrogen bond N4-H···O14 1.97 Å | 0.000
- 2: C1-C2-N4-C5 -177°; C2-N4-C5-C6 -58°; C10-C11-C12-C13 -105°; C11-C12-C13-O14 -86°; C12-C13-C15-C16 -172°; hydrogen bond N4-H···O14 1.97 Å | 0.001
- 3: C1-C2-N4-C5 175°; C2-N4-C5-C6 58°; C10-C11-C12-C13 107°; C11-C12-C13-O14 85°; C12-C13-C15-C16 5°; hydrogen bond N4-H···O14 1.95 Å | 0.025
- 4: C1-C2-N4-C5 -174°; C2-N4-C5-C6 -59°; C10-C11-C12-C13 -106°; C11-C12-C13-O14 -85°; C12-C13-C15-C16 -2°; hydrogen bond N4-H···O14 1.96 Å | 0.031
- 5: C1-C2-N4-C5 -175°; C2-N4-C5-C6 -61°; C10-C11-C12-C13 -107°; C11-C12-C13-O14 -46°; C12-C13-C15-C16 -170°; hydrogen bond N4-H···O14 2.00 Å | 0.052

**CC(=O)Nc1c(CO)ccc2[nH]nnc12**

- 1: C1-C2-N4-C5 -165°; C2-N4-C5-C6 -57°; C5-C6-C7-O8 105°; C6-C7-O8-H22 -69°; hydrogen bond O8-H···O3 1.96 Å | 0.000
- 2: C1-C2-N4-C5 166°; C2-N4-C5-C6 56°; C5-C6-C7-O8 144°; C6-C7-O8-H22 -64° | 0.142
- 3: C1-C2-N4-C5 168°; C2-N4-C5-C6 56°; C5-C6-C7-O8 147°; C6-C7-O8-H22 171° | 0.154
- 4: C1-C2-N4-C5 -1°; C2-N4-C5-C6 133°; C5-C6-C7-O8 62°; C6-C7-O8-H22 60°; hydrogen bond N4-H···O8 2.18 Å | 0.215

**CC(=O)Nc1c(COc2ccccc2)cccc1S(C)(=O)=O**

- 1: C1-C2-N4-C5 -170°; C2-N4-C5-C6 -69°; C5-C6-C7-O8 176°; C6-C7-O8-C9 -80°; C7-O8-C9-C10 2°; hydrogen bond N4-H···O22 2.06 Å | 0.000
- 2: C1-C2-N4-C5 176°; C2-N4-C5-C6 58°; C5-C6-C7-O8 149°; C6-C7-O8-C9 177°; C7-O8-C9-C10 0°; hydrogen bond N4-H···O21 2.00 Å | 0.011
- 3: C1-C2-N4-C5 163°; C2-N4-C5-C6 57°; C5-C6-C7-O8 135°; C6-C7-O8-C9 -71°; C7-O8-C9-C10 -6°; hydrogen bond N4-H···O22 1.92 Å | 0.116
- 4: C1-C2-N4-C5 -164°; C2-N4-C5-C6 -56°; C5-C6-C7-O8 -139°; C6-C7-O8-C9 -177°; C7-O8-C9-C10 -180°; hydrogen bond N4-H···O21 1.92 Å | 0.156
- 5: C1-C2-N4-C5 -176°; C2-N4-C5-C6 -46°; C5-C6-C7-O8 -31°; C6-C7-O8-C9 -55°; C7-O8-C9-C10 163°; hydrogen bond N4-H···O21 1.91 Å | 0.166